Electron affinities of radicals, calculated (gas phase, 298.15 K, from a machine-learned potential, ±1.9 kJ/mol)

radical: anion | electron affinity (kJ/mol)
FC1CCCCC1[S]: FC1CCCCC1[S-] | 231